Reaction enthalpies from bond strengths (calculated, gas phase, 298.15 K, bond dissociation enthalpies in kcal/mol, ±0.6 kcal/mol)

O=C(O)Cc1c[nH]c2ccccc12 + Br -> O=C(O)CBr + c1ccc2[nH]ccc2c1; broken C-C in O=C(O)Cc1c[nH]c2ccccc12 105.6, Br-H in Br 87.2; formed C-Br in O=C(O)CBr 62.0, C-H in c1ccc2[nH]ccc2c1 119.8; ΔH 192.8 - 181.8 = 11.0 kcal/mol

O=[N+]([O-])c1c[nH]c2ccccc12 + F -> O=[N+]([O-])c1c[nH]c2cc(F)ccc12 + [H][H]; broken C-H in O=[N+]([O-])c1c[nH]c2ccccc12 113.3, F-H in F 136.3; formed C-F in O=[N+]([O-])c1c[nH]c2cc(F)ccc12 126.2, H-H in [H][H] 104.1; ΔH 249.6 - 230.3 = 19.3 kcal/mol